Effects of one substituent (calculated, isolated molecules, 298.15 K, from a machine-learned potential, ±1.9 kJ/mol):

**Bond dissociation enthalpy**

| substituent | molecule | product | bond dissociation enthalpy (kJ/mol) |
| --- | --- | --- | --- |
| ethyl | CCCC(O)CCC | CCCC([O])CCC + [H] | 443 |
| vinyl | C=CCC(O)CCC | C=CCC([O])CCC + [H] | 450 |
| benzyl | CCCC(O)CCc1ccccc1 | CCCC([O])CCc1ccccc1 + [H] | 441 |
| tert-butyl | CCCC(O)CC(C)(C)C | CCCC([O])CC(C)(C)C + [H] | 437 |
| methyl | CCCC(O)CC | CCCC([O])CC + [H] | 443 |
| carbamoyl | CCCC(O)CC(N)=O | CCCC([O])CC(N)=O + [H] | 448 |
| trifluoromethyl | CCCC(O)CC(F)(F)F | CCCC([O])CC(F)(F)F + [H] | 451 |
| ethynyl | C#CCC(O)CCC | C#CCC([O])CCC + [H] | 450 |
| methoxy | CCCC(O)COC | CCCC([O])COC + [H] | 450 |
| hydroxymethyl | CCCC(O)CCO | CCCC([O])CCO + [H] | 445 |
| isopropyl | CCCC(O)CC(C)C | CCCC([O])CC(C)C + [H] | 440 |
| methylsulfonyloxy | CCCC(O)COS(C)(=O)=O | CCCC([O])COS(C)(=O)=O + [H] | 453 |

| substituent | molecule | product | bond dissociation enthalpy (kJ/mol) |
| --- | --- | --- | --- |
| mercapto | CC#CNC(=S)NS | CC#C[N]C(=S)NS + [H] | 368 |
| H | CC#CNC(N)=S | CC#C[N]C(N)=S + [H] | 375 |
| carbamoyl | CC#CNC(=S)NC(N)=O | CC#C[N]C(=S)NC(N)=O + [H] | 385 |
| benzyl | CC#CNC(=S)NCc1ccccc1 | CC#C[N]C(=S)NCc1ccccc1 + [H] | 384 |
| trifluoromethoxy | CC#CNC(=S)NOC(F)(F)F | CC#C[N]C(=S)NOC(F)(F)F + [H] | 373 |
| cyano | CC#CNC(=S)NC#N | CC#C[N]C(=S)NC#N + [H] | 368 |
| methyl | CC#CNC(=S)NC | CC#C[N]C(=S)NC + [H] | 371 |

**Proton affinity**

| substituent | molecule | product | proton affinity (kJ/mol) |
| --- | --- | --- | --- |
| fluoro | CC(=O)Oc1cccc(C(=O)OCF)c1 | CC(=O)Oc1cccc(C(=[OH+])OCF)c1 | 828 |
| nitro | CC(=O)Oc1cccc(C(=O)OC[N+](=O)[O-])c1 | CC(=O)Oc1cccc(C(=[OH+])OC[N+](=O)[O-])c1 | 813 |
| methoxycarbonyl | COC(=O)COC(=O)c1cccc(OC(C)=O)c1 | COC(=O)COC(=[OH+])c1cccc(OC(C)=O)c1 | 879 |
| ethyl | CCCOC(=O)c1cccc(OC(C)=O)c1 | CCCOC(=[OH+])c1cccc(OC(C)=O)c1 | 864 |
| methoxy | COCOC(=O)c1cccc(OC(C)=O)c1 | COCOC(=[OH+])c1cccc(OC(C)=O)c1 | 875 |
| tert-butyl | CC(=O)Oc1cccc(C(=O)OCC(C)(C)C)c1 | CC(=O)Oc1cccc(C(=[OH+])OCC(C)(C)C)c1 | 868 |
| methylsulfonyl | CC(=O)Oc1cccc(C(=O)OCS(C)(=O)=O)c1 | CC(=O)Oc1cccc(C(=[OH+])OCS(C)(=O)=O)c1 | 853 |
| acetyl | CC(=O)COC(=O)c1cccc(OC(C)=O)c1 | CC(=O)COC(=[OH+])c1cccc(OC(C)=O)c1 | 863 |
| methyl | CCOC(=O)c1cccc(OC(C)=O)c1 | CCOC(=[OH+])c1cccc(OC(C)=O)c1 | 863 |
| cyano | CC(=O)Oc1cccc(C(=O)OCC#N)c1 | CC(=O)Oc1cccc(C(=[OH+])OCC#N)c1 | 814 |
| methylthio | CSCOC(=O)c1cccc(OC(C)=O)c1 | CSCOC(=[OH+])c1cccc(OC(C)=O)c1 | 869 |
| chloro | CC(=O)Oc1cccc(C(=O)OCCl)c1 | CC(=O)Oc1cccc(C(=[OH+])OCCl)c1 | 832 |